**Electron affinities of radicals (computed, gas phase, 298.15 K, machine-learned potential, ±0.03 eV)**

radical	anion	electron affinity (eV)
N#C[C]1CCN(C=O)CC1	N#C[C-]1CCN(C=O)CC1	1.741
C=CC([N]C(C)=O)OC(=O)Cc1ccc(C)cc1	C=CC([N-]C(C)=O)OC(=O)Cc1ccc(C)cc1	3.249
[CH2]C(=O)NC(C=C)OC(=O)Cc1ccc(C)cc1	C=CC(NC([CH2-])=O)OC(=O)Cc1ccc(C)cc1	2.142
C=CC(NC(C)=O)OC(=O)[CH]c1ccc(C)cc1	C=CC(NC(C)=O)OC(=O)[CH-]c1ccc(C)cc1	2.332
[NH]c1ccc(C=O)[nH]1	[NH-]c1ccc(C=O)[nH]1	2.006
NC1=CC=C(C=O)[N]1	Nc1ccc(C=O)[n-]1	2.283